## Proton affinities, computed (gas phase, 298.15 K, ±0.5 kcal/mol)

### CNc1nnn[nH]1

| ion formed | atom | proton affinity (kcal/mol) |
| --- | --- | --- |
| CNc1[nH]nn[nH+]1 | N | 216.1 |
| CNc1n[nH+]n[nH]1 | N | 213.6 |
| CNc1nn[nH+][nH]1 | N | 201.8 |
| C[NH2+]c1nnn[nH]1 | N | 189.4 |

### O=CN1CCCC1=O

| ion formed | atom | proton affinity (kcal/mol) |
| --- | --- | --- |
| O=CN1CCCC1=[OH+] | O | 204.4 |
| O=C1CCCN1C=[OH+] | O | 203.7 |

### C1CCOCOCC1

| ion formed | atom | proton affinity (kcal/mol) |
| --- | --- | --- |
| C1CCOC[OH+]CC1 | O | 196.2 |

### O=C(CF)CS

| ion formed | atom | proton affinity (kcal/mol) |
| --- | --- | --- |
| [OH+]=C(CF)CS | O | 190.5 |
| O=C(CF)C[SH2+] | S | 187.2 |

### O=[N+]([O-])CC=NCS

| ion formed | atom | proton affinity (kcal/mol) |
| --- | --- | --- |
| O=[N+]([O-])CC=[NH+]CS | N | 210.3 |
| O=[N+]([O-])CC=NC[SH2+] | S | 186.7 |

### Oc1ccc(S)nn1

| ion formed | atom | proton affinity (kcal/mol) |
| --- | --- | --- |
| Oc1ccc(S)[nH+]n1 | N | 217.4 |
| Oc1ccc(S)n[nH+]1 | N | 215.7 |
| Oc1ccc([SH2+])nn1 | S | 181.6 |
| [OH2+]c1ccc(S)nn1 | O | 168.2 |

### Nc1csc(NO)c1

| ion formed | atom | proton affinity (kcal/mol) |
| --- | --- | --- |
| [NH3+]c1csc(NO)c1 | N | 212.5 |
| Nc1csc([NH2+]O)c1 | N | 206.6 |

### O=C(O)CCC[N+](=O)[O-]

| ion formed | atom | proton affinity (kcal/mol) |
| --- | --- | --- |
| O=[N+]([O-])CCCC(O)=[OH+] | O | 198.0 |